# Conformers, calculated (gas phase, atoms numbered as in the SMILES, hydrogens last, ±0.1 kcal/mol)

## C#C/C=C/O

{"conformer": "1", "shape": "C3-C4-O5-H9 0°", "delta_e_kcal_per_mol": 0.00}
{"conformer": "2", "shape": "C3-C4-O5-H9 -179°", "delta_e_kcal_per_mol": 0.81}

## C#C/C=C\O

{"conformer": "1", "shape": "C3-C4-O5-H9 0°", "delta_e_kcal_per_mol": 0.00}
{"conformer": "2", "shape": "C3-C4-O5-H9 -179°", "delta_e_kcal_per_mol": 4.43}